## Calculated reaction enthalpies from bond strengths (isolated molecules, 298.15 K, bond dissociation enthalpies in kJ/mol, ±1.8 kJ/mol)

methylsulfonyloxirane (CS(=O)(=O)C1CO1) + chlorine (ClCl) → CS(=O)(=O)C1OC1Cl + hydrogen chloride (Cl); broken C-H in methylsulfonyloxirane (CS(=O)(=O)C1CO1) 441, Cl-Cl in chlorine (ClCl) 242; formed C-Cl in CS(=O)(=O)C1OC1Cl 371, H-Cl in hydrogen chloride (Cl) 431; ΔH 683 - 802 = -119 kJ/mol

methylthiooxirane (CSC1CO1) + hydrogen fluoride (F) → fluorooxirane (FC1CO1) + methanethiol (CS); broken C-S in methylthiooxirane (CSC1CO1) 329, F-H in hydrogen fluoride (F) 570; formed C-F in fluorooxirane (FC1CO1) 512, S-H in methanethiol (CS) 360; ΔH 899 - 872 = 27 kJ/mol

fluorooxirane (FC1CO1) + hydrogen sulfide (S) → FC1OC1S + hydrogen ([H][H]); broken C-H in fluorooxirane (FC1CO1) 437, S-H in hydrogen sulfide (S) 380; formed C-S in FC1OC1S 332, H-H in hydrogen ([H][H]) 435; ΔH 817 - 767 = 50 kJ/mol

(4-fluorophenyl)oxirane (Fc1ccc(C2CO2)cc1) + hydrogen ([H][H]) → oxiranylbenzene (c1ccc(C2CO2)cc1) + hydrogen fluoride (F); broken C-F in (4-fluorophenyl)oxirane (Fc1ccc(C2CO2)cc1) 530, H-H in hydrogen ([H][H]) 435; formed C-H in oxiranylbenzene (c1ccc(C2CO2)cc1) 473, F-H in hydrogen fluoride (F) 570; ΔH 965 - 1043 = -78 kJ/mol

carbamoyloxirane (NC(=O)C1CO1) + hydrogen peroxide (OO) → hydroxyoxirane (OC1CO1) + NC(=O)O; broken C-C in carbamoyloxirane (NC(=O)C1CO1) 393, O-O in hydrogen peroxide (OO) 210; formed C-O in hydroxyoxirane (OC1CO1) 442, C-O in NC(=O)O 457; ΔH 603 - 899 = -296 kJ/mol

aminooxirane (NC1CO1) + bromine (BrBr) → hydrogen bromide (Br) + NC1OC1Br; broken H-C in aminooxirane (NC1CO1) 425, Br-Br in bromine (BrBr) 192; formed H-Br in hydrogen bromide (Br) 365, C-Br in NC1OC1Br 306; ΔH 617 - 671 = -54 kJ/mol